**Bond lengths and angles, computed (isolated molecules, atoms numbered as in the SMILES, hydrogens last)**

NC[C@H](CO)c1ccncc1

bond	length (Å)
N1-C2	1.467
C2-C3	1.534
C3-C4	1.529
C4-O5	1.413
C3-C6	1.512
C6:C7	1.396
C7:C8	1.387
C8:N9	1.337
N9:C10	1.334
C10:C11	1.392
C11:C6	1.392

angle	value (degrees)
N1-C2-C3	110.8
C2-C3-C4	111.8
C2-C3-C6	110.5
C4-C3-C6	115.0
C3-C4-O5	114.8
C3-C6-C7	119.6
C3-C6-C11	123.6
C7-C6-C11	116.9
C6-C7-C8	119.7
C7-C8-N9	123.7
C8-N9-C10	116.3
N9-C10-C11	124.3
C10-C11-C6	119.0

C[C@H]1CCCSC1

bond	length (Å)
C1-C2	1.523
C2-C3	1.527
C3-C4	1.525
C4-C5	1.521
C5-S6	1.806
S6-C7	1.806
C7-C2	1.524

angle	value (degrees)
C1-C2-C3	110.6
C1-C2-C7	110.0
C3-C2-C7	111.0
C2-C3-C4	113.8
C3-C4-C5	112.3
C4-C5-S6	112.4
C5-S6-C7	97.6
S6-C7-C2	113.3